# Geometry of NC(=O)[C@@H]1COO1, C3H5NO3 (calculated, isolated molecules, Å, at the energy minimum)

12
NC(=O)[C@@H]1COO1 C3H5NO3
H 1.66 0.95 -0.53
O -0.79 1.73 0.94
N -1.79 0.27 -0.49
C 1.56 -0.04 -0.09
C 0.26 -0.36 0.62
H 2.45 -0.33 0.46
H -1.69 -0.61 -0.97
O 0.15 -1.56 -0.17
O 1.22 -1.04 -1.08
H 0.31 -0.58 1.69
C -0.83 0.66 0.37
H -2.51 0.91 -0.74

Rotational constants (GHz): 5.238, 2.247, 1.845